## Computed conformers (gas phase, atoms numbered as in the SMILES, hydrogens last, ±0.1 kcal/mol)

### CO[C@H]1[C@H]2CCCCC[C@@H]2[C@H]2CN[C@H]21

conformer	shape	energy above the lowest (kcal/mol)
1	C1-O2-C3-C4 165°; hydrogen bond N13-H···O2 2.23 Å	0.00
2	C1-O2-C3-C4 169°	1.07
3	C1-O2-C3-C4 100°	3.36
4	C1-O2-C3-C4 172°	4.06

### CC(=O)CCC#CCl

conformer	shape	energy above the lowest (kcal/mol)
1	C1-C2-C4-C5 -180°; C2-C4-C5-C6 -180°	0.00
2	C1-C2-C4-C5 -160°; C2-C4-C5-C6 70°	0.61
3	C1-C2-C4-C5 -119°; C2-C4-C5-C6 65°	1.00
4	C1-C2-C4-C5 -44°; C2-C4-C5-C6 -58°	1.64

15
CC(=O)CCC#CCl conformer 1, 0.00 kcal/mol
C 1.260 2.027 1.076
C 1.222 0.753 0.275
O 2.222 0.262 -0.201
C -0.137 0.114 0.094
C -0.072 -1.169 -0.725
C -1.392 -1.772 -0.895
C -2.491 -2.249 -1.019
Cl -3.979 -2.916 -1.197
H 0.618 2.777 0.613
H 0.871 1.847 2.079
H 2.278 2.398 1.136
H -0.801 0.842 -0.380
H -0.564 -0.077 1.081
H 0.597 -1.878 -0.238
H 0.367 -0.959 -1.699

15
CC(=O)CCC#CCl conformer 2, 0.61 kcal/mol
C 0.399 0.222 -2.268
C 0.607 -0.354 -0.893
O 1.708 -0.572 -0.442
C -0.650 -0.670 -0.104
C -0.394 -0.779 1.395
C -0.080 0.522 1.984
C 0.167 1.614 2.428
Cl 0.517 3.091 3.047
H -0.338 -0.363 -2.819
H 0.001 1.233 -2.170
H 1.340 0.250 -2.809
H -1.414 0.079 -0.317
H -1.030 -1.621 -0.489
H -1.272 -1.194 1.888
H 0.440 -1.459 1.568

15
CC(=O)CCC#CCl conformer 3, 1.00 kcal/mol
C 1.380 0.423 -1.426
C 1.210 -0.322 -0.133
O 2.007 -0.241 0.776
C -0.033 -1.184 0.018
C -0.878 -0.693 1.198
C -1.412 0.646 0.951
C -1.818 1.752 0.696
Cl -2.377 3.258 0.371
H 1.345 -0.273 -2.265
H 0.541 1.111 -1.545
H 2.317 0.970 -1.428
H -0.625 -1.180 -0.896
H 0.297 -2.204 0.214
H -1.700 -1.385 1.378
H -0.255 -0.676 2.093

15
CC(=O)CCC#CCl conformer 4, 1.64 kcal/mol
C -0.036 0.596 1.757
C -0.311 -0.733 1.102
O -1.195 -1.464 1.488
C 0.582 -1.142 -0.054
C 0.866 -0.019 -1.057
C -0.362 0.534 -1.628
C -1.400 0.968 -2.057
Cl -2.802 1.567 -2.658
H 1.026 0.707 1.975
H -0.319 1.401 1.077
H -0.617 0.676 2.670
H 1.532 -1.478 0.370
H 0.112 -1.990 -0.546
H 1.430 0.784 -0.580
H 1.493 -0.407 -1.859

### CC(C)[C@]1(C(=O)[C@H]2C[C@H](Br)OC[C@@H]3CCCCC[C@@H]32)[C@@H]2CC[C@@]21S

conformer	shape	energy above the lowest (kcal/mol)
1	C1-C2-C4-C5 54°; C2-C4-C5-O6 64°; C4-C5-C7-C8 137°; C22-C23-S24-H55 -115°	0.00
2	C1-C2-C4-C5 80°; C2-C4-C5-O6 84°; C4-C5-C7-C8 176°; C22-C23-S24-H55 -119°	2.59
3	C1-C2-C4-C5 33°; C2-C4-C5-O6 -74°; C4-C5-C7-C8 173°; C22-C23-S24-H55 51°	3.74
4	C1-C2-C4-C5 52°; C2-C4-C5-O6 -85°; C4-C5-C7-C8 127°; C22-C23-S24-H55 55°	4.28
5	C1-C2-C4-C5 -95°; C2-C4-C5-O6 151°; C4-C5-C7-C8 176°; C22-C23-S24-H55 173°	6.27